Reaction enthalpies from bond strengths (computed, isolated molecules, 298.15 K, bond dissociation enthalpies in kcal/mol, ±0.5 kcal/mol)

COCNCC(C)(C)C + chloromethane, CCl -> methane, C + COCNCC(C)(C)CCl; broken H-C in COCNCC(C)(C)C 101.9, C-Cl in chloromethane, CCl 83.6; formed H-C in methane, C 104.7, C-Cl in COCNCC(C)(C)CCl 85.7; ΔH 185.5 - 190.4 = -4.9 kcal/mol